Calculated positions (Å), a relaxed molecule. Atoms in the order of the SMILES, hydrogens last

# C=C(C)[C@H]1CC[C@@H]1c1cccs1

atom x y z
C1 -0.751 0.524 -3.120
C2 -0.739 0.647 -1.791
C3 -0.743 1.983 -1.109
C4 -0.722 -0.532 -0.876
C5 -0.521 -1.970 -1.391
C6 0.273 -2.265 -0.102
C7 0.524 -0.744 0.040
C8 0.591 -0.112 1.381
C9 1.604 0.641 1.911
C10 1.335 1.097 3.232
C11 0.118 0.682 3.686
S12 -0.703 -0.261 2.512
H13 -0.764 1.396 -3.760
H14 -0.756 -0.444 -3.600
H15 -1.611 2.074 -0.453
H16 0.138 2.097 -0.474
H17 -0.764 2.797 -1.830
H18 -1.605 -0.501 -0.228
H19 -1.407 -2.564 -1.598
H20 0.135 -1.983 -2.260
H21 1.145 -2.912 -0.165
H22 -0.380 -2.617 0.695
H23 1.420 -0.466 -0.521
H24 2.511 0.857 1.367
H25 2.013 1.701 3.815
H26 -0.339 0.876 4.641

Bonds of each atom but hydrogen, with their lengths:
C1: C2 1.335, H13 1.082, H14 1.080
C2: C1 1.335, C3 1.500, C4 1.492
C3: C2 1.500, H15 1.092, H16 1.092, H17 1.088
C4: C2 1.492, C5 1.541, C7 1.561, H18 1.096
C5: C4 1.541, C6 1.542, H19 1.087, H20 1.089
C6: C5 1.542, C7 1.548, H21 1.088, H22 1.089
C7: C4 1.561, C6 1.548, C8 1.484, H23 1.093
C8: C7 1.484, C9 1.369, S12 1.725
C9: C8 1.369, C10 1.423, H24 1.079
C10: C9 1.423, C11 1.364, H25 1.079
C11: C10 1.364, S12 1.715, H26 1.076
S12: C8 1.725, C11 1.715

Double bond: C1=C2
Aromatic bonds: C8:C9, C8:S12, C9:C10, C10:C11, C11:S12